Bonds broken and formed (computed, isolated molecules, 298.15 K, bond dissociation enthalpies in kJ/mol, from a machine-learned potential, ±2 kJ/mol)

CC(=O)NCCCC[N+](=O)[O-] + ClCl -> Cl + O=C(CCl)NCCCC[N+](=O)[O-]; broken H-C in CC(=O)NCCCC[N+](=O)[O-] 411.7, Cl-Cl in ClCl 242.0; formed H-Cl in Cl 431.1, C-Cl in O=C(CCl)NCCCC[N+](=O)[O-] 332.8; ΔH 653.7 - 763.9 = -110.2 kJ/mol